**Conformers (computed, isolated molecules, atoms numbered as in the SMILES, hydrogens last, machine-learned potential, ±0.1 kcal/mol)**

**C=C/C=C/C(=O)CB(O)O**

{"conformer": "1", "shape": "C1-C2-C3-C4 180°; C3-C4-C5-O6 175°; C4-C5-C7-B8 -162°; C5-C7-B8-O9 167°; C7-B8-O9-H18 179°; hydrogen bond O10-H···O6 1.86 Å", "energy_above_the_lowest_kcal_per_mol": 0.00}
{"conformer": "2", "shape": "C1-C2-C3-C4 180°; C3-C4-C5-O6 -1°; C4-C5-C7-B8 -149°; C5-C7-B8-O9 160°; C7-B8-O9-H18 178°; hydrogen bond O10-H···O6 1.88 Å", "energy_above_the_lowest_kcal_per_mol": 0.22}
{"conformer": "3", "shape": "C1-C2-C3-C4 -179°; C3-C4-C5-O6 176°; C4-C5-C7-B8 -138°; C5-C7-B8-O9 156°; C7-B8-O9-H18 -2°; hydrogen bond O10-H···O6 1.91 Å", "energy_above_the_lowest_kcal_per_mol": 3.38}
{"conformer": "4", "shape": "C1-C2-C3-C4 -179°; C3-C4-C5-O6 -179°; C4-C5-C7-B8 -81°; C5-C7-B8-O9 2°; C7-B8-O9-H18 -179°", "energy_above_the_lowest_kcal_per_mol": 7.67}

**C=C/C=C\C(=O)CC**

{"conformer": "1", "shape": "C1-C2-C3-C4 180°; C3-C4-C5-O6 0°; C4-C5-C7-C8 180°", "energy_above_the_lowest_kcal_per_mol": 0.00}
{"conformer": "2", "shape": "C1-C2-C3-C4 180°; C3-C4-C5-O6 -4°; C4-C5-C7-C8 -74°", "energy_above_the_lowest_kcal_per_mol": 1.11}
{"conformer": "3", "shape": "C1-C2-C3-C4 -179°; C3-C4-C5-O6 180°; C4-C5-C7-C8 180°", "energy_above_the_lowest_kcal_per_mol": 2.20}
{"conformer": "4", "shape": "C1-C2-C3-C4 -180°; C3-C4-C5-O6 -180°; C4-C5-C7-C8 -80°", "energy_above_the_lowest_kcal_per_mol": 3.44}

**C=C/C=C/C(=O)CC#CC**

{"conformer": "1", "shape": "C1-C2-C3-C4 179°; C3-C4-C5-O6 1°; C4-C5-C7-C8 -51°", "energy_above_the_lowest_kcal_per_mol": 0.00}
{"conformer": "2", "shape": "C1-C2-C3-C4 -180°; C3-C4-C5-O6 178°; C4-C5-C7-C8 -67°", "energy_above_the_lowest_kcal_per_mol": 0.06}
{"conformer": "3", "shape": "C1-C2-C3-C4 -180°; C3-C4-C5-O6 0°; C4-C5-C7-C8 -180°", "energy_above_the_lowest_kcal_per_mol": 1.05}
{"conformer": "4", "shape": "C1-C2-C3-C4 180°; C3-C4-C5-O6 0°; C4-C5-C7-C8 180°", "energy_above_the_lowest_kcal_per_mol": 1.07}
{"conformer": "5", "shape": "C1-C2-C3-C4 180°; C3-C4-C5-O6 180°; C4-C5-C7-C8 -180°", "energy_above_the_lowest_kcal_per_mol": 1.21}

**C=C/C=C\C(=O)CC#CC**

{"conformer": "1", "shape": "C1-C2-C3-C4 -179°; C3-C4-C5-O6 -3°; C4-C5-C7-C8 -53°", "energy_above_the_lowest_kcal_per_mol": 0.00}
{"conformer": "2", "shape": "C1-C2-C3-C4 -180°; C3-C4-C5-O6 -4°; C4-C5-C7-C8 -53°", "energy_above_the_lowest_kcal_per_mol": 0.00}
{"conformer": "3", "shape": "C1-C2-C3-C4 -180°; C3-C4-C5-O6 -1°; C4-C5-C7-C8 -180°", "energy_above_the_lowest_kcal_per_mol": 0.93}
{"conformer": "4", "shape": "C1-C2-C3-C4 177°; C3-C4-C5-O6 -177°; C4-C5-C7-C8 71°", "energy_above_the_lowest_kcal_per_mol": 2.30}
{"conformer": "5", "shape": "C1-C2-C3-C4 -180°; C3-C4-C5-O6 180°; C4-C5-C7-C8 -179°", "energy_above_the_lowest_kcal_per_mol": 3.53}

**C=C/C=C/C(=O)CC(=C)C**

{"conformer": "1", "shape": "C1-C2-C3-C4 179°; C3-C4-C5-O6 1°; C4-C5-C7-C8 -71°; C5-C7-C8-C9 112°", "energy_above_the_lowest_kcal_per_mol": 0.00}
{"conformer": "2", "shape": "C1-C2-C3-C4 -180°; C3-C4-C5-O6 -179°; C4-C5-C7-C8 -75°; C5-C7-C8-C9 129°", "energy_above_the_lowest_kcal_per_mol": 0.11}
{"conformer": "3", "shape": "C1-C2-C3-C4 -179°; C3-C4-C5-O6 1°; C4-C5-C7-C8 -176°; C5-C7-C8-C9 -113°", "energy_above_the_lowest_kcal_per_mol": 0.54}
{"conformer": "4", "shape": "C1-C2-C3-C4 -180°; C3-C4-C5-O6 -179°; C4-C5-C7-C8 -178°; C5-C7-C8-C9 -111°", "energy_above_the_lowest_kcal_per_mol": 0.56}
{"conformer": "5", "shape": "C1-C2-C3-C4 -179°; C3-C4-C5-O6 -176°; C4-C5-C7-C8 -80°; C5-C7-C8-C9 -10°", "energy_above_the_lowest_kcal_per_mol": 1.00}

**C=C/C=C\C(=O)CC(=C)C**

{"conformer": "1", "shape": "C1-C2-C3-C4 180°; C3-C4-C5-O6 0°; C4-C5-C7-C8 -67°; C5-C7-C8-C9 119°", "energy_above_the_lowest_kcal_per_mol": 0.00}
{"conformer": "2", "shape": "C1-C2-C3-C4 -180°; C3-C4-C5-O6 1°; C4-C5-C7-C8 -71°; C5-C7-C8-C9 113°", "energy_above_the_lowest_kcal_per_mol": 0.01}
{"conformer": "3", "shape": "C1-C2-C3-C4 -179°; C3-C4-C5-O6 -2°; C4-C5-C7-C8 -175°; C5-C7-C8-C9 -113°", "energy_above_the_lowest_kcal_per_mol": 0.51}
{"conformer": "4", "shape": "C1-C2-C3-C4 179°; C3-C4-C5-O6 -1°; C4-C5-C7-C8 72°; C5-C7-C8-C9 14°", "energy_above_the_lowest_kcal_per_mol": 1.02}
{"conformer": "5", "shape": "C1-C2-C3-C4 180°; C3-C4-C5-O6 -6°; C4-C5-C7-C8 72°; C5-C7-C8-C9 15°", "energy_above_the_lowest_kcal_per_mol": 1.03}